Computed enthalpies of isomers (gas phase, 298.15 K):

**C12H21F3N4O3S (±1.4 kJ/mol)**

{"isomer": "CCO[C@@H]1[C@@H](S)N(C(=O)N[C@]2(N)CCOCN2)C[C@H]1C(F)(F)F", "enthalpy_above_the_lowest_of_these_kj_per_mol": 10.1}
{"isomer": "CCO[C@@H]1[C@@H](S)N(C(=O)N[C@]2(N)CCOCN2)C[C@@H]1C(F)(F)F", "enthalpy_above_the_lowest_of_these_kj_per_mol": 7.6}
{"isomer": "CCO[C@@H]1[C@@H](S)N(C(=O)N[C@@]2(N)CCOCN2)C[C@@H]1C(F)(F)F", "enthalpy_above_the_lowest_of_these_kj_per_mol": 6.3}
{"isomer": "CCO[C@@H]1[C@@H](S)N(C(=O)N[C@@]2(N)CCOCN2)C[C@H]1C(F)(F)F", "enthalpy_above_the_lowest_of_these_kj_per_mol": 0.0}

**C11H8N2O4 (±3 kJ/mol)**

{"isomer": "N#C/C(O)=C/C(=O)Cc1ccc([N+](=O)[O-])cc1", "enthalpy_above_the_lowest_of_these_kj_per_mol": 50.4}
{"isomer": "N#CCC(=O)/C=C(\\O)c1ccc([N+](=O)[O-])cc1", "enthalpy_above_the_lowest_of_these_kj_per_mol": 16.7}
{"isomer": "N#C[C@@H]1COC(=O)[C@H]1c1ccc([N+](=O)[O-])cc1", "enthalpy_above_the_lowest_of_these_kj_per_mol": 0.0}

**C18H31NS (±1.3 kJ/mol)**

{"isomer": "C1CS[C@@H]2N[C@H](C[C@]34CCC[C@@H]3CCC4)CCC[C@H]2C1", "enthalpy_above_the_lowest_of_these_kj_per_mol": 37.5}
{"isomer": "C1CS[C@@H]2N[C@H](C[C@]34CCC[C@@H]3CCC4)CCC[C@@H]2C1", "enthalpy_above_the_lowest_of_these_kj_per_mol": 35.8}
{"isomer": "C1CS[C@@H]2N[C@@H](C[C@]34CCC[C@H]3CCC4)CCC[C@H]2C1", "enthalpy_above_the_lowest_of_these_kj_per_mol": 1.2}
{"isomer": "C1CS[C@@H]2N[C@@H](C[C@]34CCC[C@H]3CCC4)CCC[C@@H]2C1", "enthalpy_above_the_lowest_of_these_kj_per_mol": 0.0}